# Geometry of CC[C@@H]1CO[C@H](C(N)=O)C1, C7H13NO2, computed (gas phase, Å, at the energy minimum)

Rotational constants (GHz): 2.582, 0.774, 0.657

23
CC[C@@H]1CO[C@H](C(N)=O)C1
C -1.3654 0.8839 -2.6185
C -0.9419 -0.3755 -1.8753
C 0.2556 -0.1499 -0.9675
C 0.6984 -1.3928 -0.2144
O 1.4878 -0.9223 0.8781
C 1.0754 0.4060 1.2128
C 0.5531 0.5032 2.6363
N 0.5078 -0.6689 3.3061
O 0.1867 1.5711 3.0905
C 0.0031 0.8087 0.1948
H -1.6559 1.6707 -1.9234
H -2.2126 0.6889 -3.2737
H -0.5483 1.2653 -3.2315
H -1.7740 -0.7455 -1.2697
H -0.7049 -1.1626 -2.5953
H 1.1003 0.2161 -1.5586
H -0.1760 -1.9387 0.1598
H 1.3138 -2.0714 -0.8015
H 1.9470 1.0591 1.1493
H 0.2324 -0.6613 4.2702
H 0.9347 -1.4776 2.8929
H -0.9928 0.6341 0.6086
H 0.0758 1.8593 -0.0699